Tautomeric equilibria, calculated (isolated molecules, 298.15 K, from a machine-learned potential, ±0.5 kcal/mol)

tautomer A,tautomer B,ΔH (A to B) (kcal/mol),ΔG (A to B) (kcal/mol)
C=CC(OC(=C)O)OC(O)=C[SiH3],C=CC(OC(C)=O)OC(=O)C[SiH3],-49.8,-50.2
C=CC(OC(=C)O)OC(=O)C[SiH3],C=CC(OC(C)=O)OC(=O)C[SiH3],-26.1,-27.4
C=CC(OC(C)=O)OC(O)=C[SiH3],C=CC(OC(C)=O)OC(=O)C[SiH3],-21.7,-22.2